Computed positions (Å) and forces (eV/Å, ±0.009), distorted molecules. Atoms in the order of the SMILES, hydrogens last

COc1ccc(O[N+](=O)[O-])cc1

Energy above the relaxed shape: 2.635 eV

atom	x (Å)	y (Å)	z (Å)	Fx (eV/Å)	Fy (eV/Å)	Fz (eV/Å)
C1	-1.925	-1.457	-2.401	1.993	5.509	-0.694
O2	-1.172	-1.922	-1.386	2.934	0.282	3.289
C3	-0.520	-0.957	-0.562	-1.928	-1.535	0.400
C4	-0.795	0.420	-0.722	5.488	-1.959	7.304
C5	-0.204	1.288	0.281	0.282	-2.966	-0.503
C6	0.558	0.623	1.306	-1.418	12.331	-0.671
O7	1.108	1.648	2.323	-0.476	-1.975	-2.504
N8	2.442	2.121	1.881	-1.200	0.572	6.156
O9	2.865	2.811	2.854	-0.106	-1.016	-3.521
O10	2.907	1.623	0.937	1.159	0.227	-1.667
C11	0.767	-0.599	1.430	1.759	-6.927	3.329
C12	0.136	-1.478	0.612	-0.753	0.956	-3.530
H13	-2.251	-2.263	-2.864	-1.673	-3.489	-2.510
H14	-1.263	-0.782	-3.131	-1.488	-1.321	1.196
H15	-2.746	-0.855	-2.031	-0.354	0.257	-0.102
H16	-1.292	0.843	-1.404	-3.805	2.639	-5.380
H17	-0.268	2.365	0.217	-0.090	-0.112	0.185
H18	1.307	-0.954	2.327	-0.183	0.101	-0.746
H19	0.318	-2.496	0.727	-0.140	-1.574	-0.032

CN(C)CC[C@@H](Br)c1ccc(C#N)cc1

Energy above the relaxed shape: 0.166 eV

atom	x (Å)	y (Å)	z (Å)	Fx (eV/Å)	Fy (eV/Å)	Fz (eV/Å)
C1	1.340	-1.107	2.291	-0.033	-0.005	0.030
N2	1.121	0.208	1.718	0.003	0.037	0.010
C3	1.694	1.228	2.580	0.006	-0.026	0.012
C4	1.685	0.264	0.378	-0.001	0.002	-0.020
C5	1.273	1.516	-0.389	-0.016	-0.022	0.013
C6	-0.238	1.697	-0.374	0.001	0.013	0.008
Br7	-0.683	3.348	-1.341	-0.002	-0.003	0.001
C8	-0.982	0.535	-0.960	-0.008	-0.018	-0.025
C9	-1.772	-0.257	-0.130	-0.051	-0.041	0.083
C10	-2.423	-1.377	-0.630	-1.479	-1.476	1.536
C11	-2.280	-1.714	-1.976	-0.079	-0.086	0.061
C12	-2.947	-2.871	-2.499	0.044	0.083	0.028
N13	-3.484	-3.806	-2.921	-0.035	-0.065	-0.029
C14	-1.490	-0.924	-2.816	-0.002	-0.011	0.005
C15	-0.848	0.191	-2.307	0.033	0.043	-0.023
H16	0.868	-1.862	1.664	0.001	-0.005	0.001
H17	0.892	-1.153	3.284	0.007	0.000	-0.021
H18	2.409	-1.350	2.385	0.023	-0.008	-0.001
H19	2.788	1.135	2.662	-0.004	0.000	-0.003
H20	1.267	1.138	3.577	-0.001	0.002	-0.002
H21	1.464	2.223	2.205	-0.004	0.016	-0.012
H22	2.786	0.205	0.403	0.006	0.000	0.005
H23	1.328	-0.614	-0.162	-0.001	-0.008	-0.006
H24	1.739	2.408	0.028	0.010	0.013	0.002
H25	1.621	1.429	-1.419	0.006	0.000	-0.006
H26	-0.585	1.878	0.638	-0.002	-0.003	0.002
H27	-1.862	-0.001	0.916	0.002	0.002	-0.001
H28	-3.099	-2.051	0.076	1.595	1.582	-1.668
H29	-1.390	-1.189	-3.859	-0.006	-0.002	0.000
H30	-0.253	0.813	-2.963	-0.014	-0.012	0.022